Bond lengths and angles of CO[C@@H](CO)[C@@H]1[C@H](N)N[C@@]2(C)O[C@@](OC)([N+](=O)[O-])N[C@@]12S, computed (gas phase, atoms numbered as in the SMILES, hydrogens last)

| bond | length (Å) |
| --- | --- |
| C1-O2 | 1.415 |
| O2-C3 | 1.427 |
| C3-C4 | 1.520 |
| C4-O5 | 1.413 |
| C3-C6 | 1.514 |
| C6-C7 | 1.534 |
| C7-N8 | 1.451 |
| C7-N9 | 1.465 |
| N9-C10 | 1.413 |
| C10-C11 | 1.509 |
| C10-O12 | 1.479 |
| O12-C13 | 1.361 |
| C13-O14 | 1.367 |
| O14-C15 | 1.430 |
| C13-N16 | 1.602 |
| N16=O17 | 1.223 |
| N16-O18 | 1.215 |
| C13-N19 | 1.412 |
| N19-C20 | 1.445 |
| C20-S21 | 1.818 |
| C20-C6 | 1.544 |
| C20-C10 | 1.545 |

| angle | value (degrees) |
| --- | --- |
| C1-O2-C3 | 113.1 |
| O2-C3-C4 | 109.7 |
| O2-C3-C6 | 105.5 |
| C4-C3-C6 | 111.9 |
| C3-C4-O5 | 111.6 |
| C3-C6-C7 | 116.4 |
| C3-C6-C20 | 115.8 |
| C7-C6-C20 | 104.5 |
| C6-C7-N8 | 113.1 |
| C6-C7-N9 | 101.4 |
| N8-C7-N9 | 116.4 |
| C7-N9-C10 | 113.5 |
| N9-C10-C11 | 113.9 |
| N9-C10-O12 | 110.5 |